Distorted molecules: calculated forces (hartree/bohr, ±0.00018) and positions (bohr); atoms in the order of the SMILES, hydrogens last

O=C(O)[C@@H]1O[C@H]1Br

Energy above the relaxed shape: 0.0184 hartree

O1: force (-0.0371, -0.0193, 0.0161); at (-3.319, 1.368, 0.416)
C2: force (0.0385, 0.0474, -0.0080); at (-1.363, 1.420, -0.626)
O3: force (0.0106, -0.0156, -0.0073); at (-0.496, 3.614, -1.708)
C4: force (0.0071, 0.0318, -0.0539); at (0.672, -0.539, -0.654)
O5: force (0.0085, -0.0107, -0.0031); at (-0.321, -3.031, -0.882)
C6: force (-0.0764, -0.0103, 0.0732); at (0.880, -2.248, 1.337)
Br7: force (0.0436, -0.0207, 0.0086); at (3.826, -3.581, 2.378)
H8: force (-0.0046, -0.0039, 0.0038); at (-1.764, 4.912, -1.596)
H9: force (-0.0168, 0.0010, 0.0063); at (2.400, -0.165, -1.781)
H10: force (0.0266, 0.0002, -0.0357); at (-0.511, -2.096, 3.047)

CN(C)CC(=S)CN

Energy above the relaxed shape: 0.3764 hartree

C1: force (0.2392, -0.2916, -0.0816); at (0.233, 3.136, -2.235)
N2: force (-0.0883, 0.0326, 0.0531); at (-0.478, 0.083, -1.568)
C3: force (0.1001, 0.0976, -0.0733); at (-3.134, -0.551, -2.765)
C4: force (0.3391, 0.3034, -0.1980); at (-1.829, 0.343, 1.313)
C5: force (-0.1189, -0.1899, -0.1481); at (0.926, 0.880, 2.789)
S6: force (0.0379, 0.1758, 0.1860); at (1.400, 2.501, 4.875)
C7: force (0.0623, -0.1062, 0.1047); at (2.606, -1.198, 2.200)
N8: force (-0.0781, 0.1072, -0.0274); at (1.743, -3.932, 1.706)
H9: force (-0.0089, 0.0233, -0.0024); at (1.990, 3.125, -1.153)
H10: force (-0.2174, 0.1849, 0.0353); at (-1.025, 4.168, -2.087)
H11: force (-0.0134, 0.0263, 0.0486); at (0.809, 2.640, -4.390)
H12: force (-0.0274, -0.0210, -0.0020); at (-2.317, -0.448, -4.708)
H13: force (-0.0271, -0.0523, 0.0191); at (-3.744, -2.253, -2.179)
H14: force (-0.0142, -0.0143, 0.0137); at (-4.244, 1.194, -2.750)
H15: force (-0.1812, -0.3692, 0.1755); at (-2.398, -0.914, 1.953)
H16: force (-0.0711, 0.1069, 0.0032); at (-2.361, 2.063, 1.247)
H17: force (-0.0417, 0.0239, -0.0478); at (4.099, -1.647, 4.057)
H18: force (0.0541, 0.0152, -0.0656); at (3.766, -0.369, 0.965)
H19: force (0.0445, -0.0251, -0.0042); at (2.962, -5.268, 1.697)
H20: force (0.0105, -0.0273, 0.0110); at (0.878, -3.571, -0.025)

CC(=O)CCC(=O)N(C)CBr

Energy above the relaxed shape: 0.1517 hartree

C1: force (0.0771, -0.0234, 0.0481); at (0.266, 3.097, 5.865)
C2: force (0.1109, -0.0394, 0.0519); at (-0.188, 3.283, 3.280)
O3: force (-0.1823, 0.0746, -0.0857); at (-1.961, 4.130, 2.495)
C4: force (0.0678, -0.1641, -0.0790); at (1.977, 2.884, 1.790)
C5: force (-0.0406, 0.0789, 0.0267); at (1.213, 1.381, -0.969)
C6: force (-0.0056, 0.0787, -0.0220); at (0.018, -1.190, -0.363)
O7: force (-0.0044, -0.0284, -0.0031); at (-0.121, -1.828, 1.811)
N8: force (-0.0022, -0.0805, 0.1146); at (-1.297, -2.168, -2.477)
C9: force (-0.0733, -0.0621, -0.0205); at (-1.832, -4.849, -2.011)
C10: force (0.0040, 0.0782, -0.1130); at (-0.861, -1.602, -4.833)
Br11: force (0.0097, -0.0042, -0.0003); at (2.402, -2.830, -6.318)
H12: force (-0.0028, 0.0083, -0.0020); at (2.107, 3.971, 6.259)
H13: force (-0.0570, 0.0309, 0.0420); at (-1.011, 3.888, 6.997)
H14: force (-0.0043, -0.0273, 0.0013); at (0.745, 1.271, 6.527)
H15: force (-0.0395, 0.0399, -0.0069); at (3.497, 1.353, 2.589)
H16: force (0.0308, 0.0621, -0.0155); at (3.031, 4.406, 1.385)
H17: force (0.0369, -0.0538, 0.0206); at (-0.365, 2.981, -1.827)
H18: force (0.0119, 0.0011, 0.0017); at (2.656, 1.279, -2.400)
H19: force (0.0179, 0.0180, -0.0181); at (-2.432, -5.343, -0.028)
H20: force (-0.0210, 0.0354, 0.0078); at (-0.347, -6.335, -2.660)
H21: force (0.0612, 0.0180, 0.0202); at (-3.898, -5.431, -3.085)
H22: force (-0.0117, -0.0615, 0.0039); at (-0.639, 0.671, -5.132)
H23: force (0.0165, 0.0208, 0.0273); at (-2.224, -2.540, -6.236)

CC(=O)CCC(=O)O/N=C\S(C)(=O)=O

Energy above the relaxed shape: 0.1923 hartree

C1: force (-0.0180, 0.0412, -0.0325); at (2.210, 4.598, -0.585)
C2: force (-0.1562, 0.1812, -0.0690); at (1.622, 2.577, 1.341)
O3: force (0.1398, -0.1604, 0.0814); at (3.213, 1.334, 1.876)
C4: force (0.0537, -0.0730, 0.0125); at (-1.163, 2.998, 2.535)
C5: force (-0.0608, 0.0591, -0.0029); at (-1.635, 0.833, 4.400)
C6: force (-0.2046, -0.1891, 0.0513); at (-2.846, -1.139, 3.177)
O7: force (0.1063, 0.0856, -0.0388); at (-4.794, -2.564, 4.204)
O8: force (0.1205, 0.0812, -0.0581); at (-2.294, -1.828, 0.890)
N9: force (-0.1008, -0.0605, 0.0495); at (-2.941, -3.538, -0.714)
C10: force (0.0045, -0.0165, -0.0387); at (-2.140, -4.024, -2.853)
S11: force (0.0072, 0.0911, -0.0073); at (0.358, -2.552, -4.373)
C12: force (0.0142, -0.0302, -0.1290); at (2.986, -3.159, -2.228)
O13: force (0.0033, -0.0017, 0.0459); at (0.638, -3.422, -6.983)
O14: force (0.0074, -0.0452, -0.0127); at (-0.167, 0.194, -3.961)
H15: force (-0.0165, -0.0132, -0.0013); at (4.281, 4.824, -0.906)
H16: force (0.0214, 0.0122, 0.0284); at (1.120, 4.099, -2.418)
H17: force (-0.0017, -0.0321, -0.0078); at (1.636, 6.600, 0.050)
H18: force (0.0032, 0.0534, 0.0169); at (-1.089, 4.542, 3.689)
H19: force (-0.0159, 0.0096, -0.0224); at (-2.591, 3.003, 1.166)
H20: force (0.0724, -0.0210, 0.0329); at (-0.081, 0.101, 5.174)
H21: force (0.0188, 0.0085, -0.0131); at (-3.044, 1.164, 5.957)
H22: force (0.0121, 0.0110, 0.0156); at (-3.212, -5.448, -3.997)
H23: force (0.0212, 0.0096, 0.0108); at (2.957, -5.241, -2.441)
H24: force (-0.0148, 0.0262, 0.0611); at (2.816, -2.449, -0.481)
H25: force (-0.0169, -0.0271, 0.0272); at (4.494, -2.097, -3.431)

C[C@@H](Cl)Cc1ccccc1

Energy above the relaxed shape: 0.0520 hartree

C1: force (0.0326, 0.0595, -0.0962); at (-3.605, 1.646, 2.648)
C2: force (-0.0169, -0.0296, 0.0404); at (-0.792, 2.368, 3.118)
Cl3: force (0.0059, -0.0021, -0.0105); at (-0.801, 3.424, 6.472)
C4: force (-0.1577, -0.0211, -0.0464); at (1.213, 0.165, 2.877)
C5: force (0.0855, 0.0764, 0.0081); at (1.070, -0.612, 0.135)
C6: force (-0.0205, 0.0027, -0.0049); at (2.545, 0.793, -1.677)
C7: force (0.0030, -0.0013, 0.0132); at (2.569, 0.150, -4.244)
C8: force (0.0012, 0.0115, 0.0433); at (1.374, -2.080, -5.078)
C9: force (-0.0106, 0.0075, -0.0206); at (0.136, -3.494, -3.224)
C10: force (-0.0627, -0.1122, -0.0013); at (-0.045, -2.627, -0.720)
H11: force (-0.0203, -0.0531, 0.0419); at (-4.112, 0.142, 3.680)
H12: force (0.0116, -0.0161, 0.0019); at (-4.858, 3.321, 2.917)
H13: force (0.0019, 0.0110, 0.0445); at (-3.779, 1.079, 0.478)
H14: force (0.0062, 0.0212, -0.0161); at (-0.222, 3.983, 2.122)
H15: force (0.0109, 0.0004, 0.0037); at (0.337, -1.359, 3.971)
H16: force (0.1019, 0.0308, 0.0353); at (2.804, 0.733, 3.564)
H17: force (0.0023, -0.0061, 0.0020); at (3.402, 2.582, -1.128)
H18: force (-0.0014, -0.0028, -0.0002); at (3.586, 1.370, -5.538)
H19: force (-0.0009, -0.0082, -0.0207); at (1.457, -2.619, -6.985)
H20: force (0.0061, 0.0018, 0.0041); at (-0.947, -5.150, -3.794)
H21: force (0.0218, 0.0298, -0.0212); at (-1.178, -3.982, 0.602)

CC/C=C/C(C)(C)C

Energy above the relaxed shape: 0.3013 hartree

C1: force (0.1297, -0.0305, -0.2212); at (-4.856, 2.942, -2.926)
C2: force (-0.0496, -0.0974, -0.0245); at (-1.938, 3.374, -3.010)
C3: force (-0.2021, 0.2718, 0.1113); at (-1.094, 1.802, -0.986)
C4: force (0.2582, -0.3127, -0.0405); at (0.269, 0.151, -0.749)
C5: force (-0.0188, 0.0586, -0.0654); at (1.552, -1.573, 1.390)
C6: force (0.0218, -0.1417, -0.0106); at (0.753, -4.081, 1.011)
C7: force (0.0405, 0.0869, 0.0575); at (0.696, -0.825, 3.843)
C8: force (0.0898, 0.0736, -0.0248); at (4.360, -1.428, 1.090)
H9: force (0.0258, -0.0432, 0.0069); at (-5.765, 4.401, -4.513)
H10: force (-0.1580, 0.1172, 0.1977); at (-6.093, 3.597, -2.040)
H11: force (0.0214, -0.0213, -0.0173); at (-5.797, 1.162, -3.208)
H12: force (0.0151, 0.0519, -0.0091); at (-1.481, 5.177, -2.500)
H13: force (-0.0180, 0.0443, 0.0168); at (-1.057, 2.230, -4.703)
H14: force (0.0050, -0.0067, -0.0514); at (-1.735, 2.535, 1.168)
H15: force (-0.0021, 0.0053, 0.0515); at (0.903, -0.563, -2.908)
H16: force (-0.0042, 0.0218, 0.0460); at (1.431, -5.050, -0.935)
H17: force (-0.0293, 0.0098, -0.0583); at (1.770, -5.118, 2.903)
H18: force (0.0031, 0.0167, 0.0110); at (-1.247, -4.653, 0.968)
H19: force (-0.0074, -0.0226, 0.0006); at (1.696, -1.618, 5.444)
H20: force (-0.0148, -0.0053, -0.0015); at (1.605, 1.100, 4.089)
H21: force (-0.0194, -0.0114, -0.0020); at (-1.236, -0.423, 4.208)
H22: force (-0.0180, -0.0257, -0.0117); at (5.600, -1.920, 2.725)
H23: force (-0.0302, 0.0046, 0.0542); at (5.298, -2.000, -0.932)
H24: force (-0.0384, -0.0442, -0.0152); at (5.264, 0.774, 1.303)